Computed geometry (gas phase, Å, at the energy minimum):

C=CCNC(=O)NCN, C5H11N3O

20
C5H11N3O
H -2.9480 1.4519 -0.7237
H 0.3537 -2.3585 -0.6770
H -2.4702 0.3302 1.2576
O 1.2285 0.0626 2.0583
H -0.4410 1.7479 2.4239
H 2.9698 -0.9614 -2.8737
N -0.0699 -0.5717 0.2874
H -0.6566 -0.1415 -0.4157
H -1.6406 2.4276 -0.5869
H 1.3295 -2.0014 0.7531
N -0.6180 1.2888 1.5479
H 2.5618 -0.2115 -0.5763
H 1.5921 -2.1822 -2.7210
C -1.9796 1.2890 1.0719
C 2.1870 -1.3976 -2.2706
C 1.9629 -0.9981 -1.0202
H -2.5071 2.0576 1.6403
C 0.2574 0.2337 1.3410
C 0.8901 -1.5730 -0.1455
N -2.0018 1.5076 -0.3708

Rotational constants (GHz): 2.558, 0.951, 0.763

CS[C@H]1C[C@]2(O)CC[C@](C)(S(C)(=O)=O)CC[C@H](Cl)[C@H]2CCN1, C15H28ClNO3S2

50
C15H28ClNO3S2
H -1.9350 -3.8754 0.4688
O -0.5226 -0.9463 -0.6095
H -0.2273 3.2360 -2.9974
H -2.1626 0.2017 0.9109
H 0.0654 -2.2165 2.9564
C 0.5130 4.8099 -0.6408
H 1.6166 -2.4642 -0.2868
H 0.4758 0.0316 2.4059
C 0.5571 2.0346 -1.3446
H 2.4377 1.0489 -1.5736
H -2.7664 -2.0086 1.8496
H -2.0370 -3.3544 2.7257
H -1.5666 2.6910 1.2399
H 1.1724 5.6308 -0.3675
C -0.7965 1.9834 -0.6193
H -1.2256 -1.2352 3.5748
C -0.8579 1.9282 0.9216
C 0.4004 -0.9079 0.4767
O 2.0478 3.1254 0.5802
S 1.5894 3.4078 -0.7547
S 0.3116 -4.8009 -0.4754
H 1.0477 0.0655 -1.9729
C 1.4353 0.7716 -1.2393
H -0.2248 4.6462 0.1389
C 0.0356 -3.5074 0.7583
C -0.2943 -0.4556 1.8007
H 1.7183 -2.3235 1.4497
H 0.1988 -4.6166 -2.8108
C -0.0355 -3.9200 -2.0094
C -1.3615 0.6101 1.5227
C 1.0183 -2.3146 0.6117
H 0.5890 -3.0354 -2.1068
H 0.0931 2.1921 1.3807
C -0.7998 -1.6250 2.6532
Cl -2.1741 1.0476 3.0872
C 0.2862 2.2894 -2.8295
H -1.0815 -3.6344 -2.0782
N -1.3689 -3.0773 0.7277
H -1.3113 1.1184 -1.0326
H -0.3557 1.4893 -3.1980
C -1.8300 -2.5430 2.0188
H 1.6889 0.8118 0.8971
H -1.3602 2.8584 -0.9482
H -1.1093 -1.6983 -0.3874
H 2.4768 -0.5020 0.0895
H 0.2527 -4.0409 1.6912
H 0.0489 5.0089 -1.6020
H 1.2127 2.2951 -3.3976
O 2.5651 3.6961 -1.7694
C 1.5496 0.0733 0.1135

Rotational constants (GHz): 0.345, 0.152, 0.119

CSc1nc(C(C)=O)co1, C6H7NO2S

17
C6H7NO2S
C -0.7448 -0.5758 2.4449
C 0.6750 0.4196 -1.3566
H -0.8466 -0.7415 3.5121
C 0.9291 0.2666 0.7394
H -0.8886 -1.5059 1.8962
H 3.0147 1.0722 0.6575
C -1.4846 -0.2378 -2.7604
C 2.0789 0.7661 0.2321
H -1.4291 -1.2282 -2.3206
O 1.4480 0.1916 3.0166
N 0.0260 0.0466 -0.3042
H -1.9357 -0.2889 -3.7476
C 0.6193 -0.0211 2.1546
S 0.1698 0.4239 -3.0137
H -2.0581 0.4235 -2.1190
O 1.9335 0.8722 -1.1201
H -1.5066 0.1171 2.0892

Rotational constants (GHz): 2.612, 0.669, 0.536

C=CO[C@H](/C=C/Br)CCO, C7H11BrO2

21
C7H11BrO2
Br 1.7012 3.9505 -0.4275
H -1.4350 -1.3420 1.4919
H -1.8744 0.4148 -1.5556
C -1.6223 0.1106 -0.5373
H -3.2926 -1.2384 -0.5861
O 0.2248 -0.2822 0.9089
H 1.5549 -1.1261 2.1540
H 0.2944 -0.6613 -1.1058
H 1.1832 2.0295 1.1142
H 2.4485 -0.4979 -0.7364
C 1.4743 -0.7820 1.1330
H -2.0276 0.8634 0.1408
C 1.0404 2.2609 0.0709
H 0.3603 1.7329 -1.8362
C 0.4676 1.4405 -0.7987
H -1.7287 -2.0234 -0.7962
O -2.3058 -1.5412 1.1378
C -0.1034 0.1016 -0.4267
C -2.2596 -1.2392 -0.2430
C 2.4895 -0.8651 0.2761
H 3.4103 -1.3058 0.6218

Rotational constants (GHz): 1.653, 0.376, 0.328

Nc1ncccc1C=O, C6H6N2O

15
C6H6N2O
O -1.9669 -1.5199 -1.4767
H 1.3943 2.7814 0.2657
C 1.0035 1.7767 0.2943
C 0.0274 1.3425 -0.5831
N -0.3088 -2.0894 0.6154
N 1.0506 -0.3973 1.3407
H 0.1101 -2.6476 1.3342
H 2.2368 1.1520 1.9397
H -1.8025 0.3665 -2.1574
C 0.1023 -0.8163 0.4863
C 1.4723 0.8578 1.2313
H -1.0184 -2.4417 -0.0049
H -0.3815 2.0044 -1.3367
C -1.4729 -0.4049 -1.4406
C -0.4463 0.0357 -0.5081

Rotational constants (GHz): 3.216, 1.531, 1.037

O=C(O)c1ncncn1, C4H3N3O2

12
C4H3N3O2
O 1.5864 2.4032 0.3633
N -1.2039 -1.6589 0.7715
N 0.0440 0.2779 1.3505
O 1.3024 1.6514 -1.7187
N -0.1597 -0.3777 -0.9157
H -0.9281 -0.9496 2.6895
H 0.8308 0.8942 -2.1008
C 0.2810 0.4245 0.0537
H -1.2774 -2.0822 -1.2477
C 1.1278 1.6042 -0.3950
C -0.8984 -1.4042 -0.4955
C -0.7048 -0.7829 1.6449

Rotational constants (GHz): 4.181, 1.329, 1.008